Calculated positions (bohr), molecules relaxed and distorted. Atoms in the order of the SMILES, hydrogens last

CN(C)C/C(=N/O)C(F)F:

0.2625 hartree higher:
C1: at (0.055, -2.335, -2.635)
N2: at (1.628, -1.157, -1.284)
C3: at (4.071, -0.103, -1.950)
C4: at (0.412, 1.589, -0.852)
C5: at (-1.610, 1.266, 1.361)
N6: at (-4.010, 0.751, 0.779)
O7: at (-5.533, 0.284, 2.656)
C8: at (-0.956, 0.988, 4.149)
F9: at (-2.011, 3.273, 5.259)
F10: at (1.602, 0.801, 4.675)
H11: at (0.950, -4.244, -2.868)
H12: at (-1.688, -3.091, -1.625)
H13: at (-0.459, -2.009, -4.860)
H14: at (5.003, 0.651, -0.951)
H15: at (5.153, -2.320, -2.394)
H16: at (3.831, 0.881, -3.955)
H17: at (1.567, 2.819, -0.307)
H18: at (-0.761, 2.284, -2.150)
H19: at (-7.432, 0.481, 2.179)
H20: at (-1.815, -0.623, 5.438)

Relaxed:
C1: at (0.224, -2.585, -2.643)
N2: at (1.684, -0.898, -1.045)
C3: at (4.148, -0.418, -2.151)
C4: at (0.337, 1.463, -0.611)
C5: at (-1.676, 1.106, 1.347)
N6: at (-3.952, 0.835, 0.593)
O7: at (-5.611, 0.466, 2.616)
C8: at (-0.988, 1.053, 4.115)
F9: at (-1.700, 3.269, 5.201)
F10: at (1.546, 0.870, 4.394)
H11: at (1.210, -4.382, -2.813)
H12: at (-1.624, -2.924, -1.811)
H13: at (-0.059, -1.801, -4.550)
H14: at (5.260, 0.757, -0.880)
H15: at (5.134, -2.203, -2.417)
H16: at (4.017, 0.534, -3.997)
H17: at (1.682, 2.861, 0.077)
H18: at (-0.542, 2.201, -2.340)
H19: at (-7.209, 0.283, 1.779)
H20: at (-1.883, -0.486, 5.136)

C=C(/C=C\F)CC(C)=O:

Relaxed:
C1: at (4.022, 1.809, -1.860)
C2: at (1.949, 1.416, -0.457)
C3: at (0.480, 3.585, 0.412)
C4: at (-1.580, 3.617, 1.856)
F5: at (-2.673, 1.509, 2.776)
C6: at (1.125, -1.209, 0.223)
C7: at (-1.359, -1.989, -0.999)
C8: at (-2.657, -4.231, 0.175)
O9: at (-2.212, -0.889, -2.810)
H10: at (4.617, 3.697, -2.360)
H11: at (5.151, 0.248, -2.536)
H12: at (1.127, 5.432, -0.178)
H13: at (-2.575, 5.301, 2.419)
H14: at (0.952, -1.437, 2.266)
H15: at (2.548, -2.567, -0.407)
H16: at (-4.198, -4.863, -1.024)
H17: at (-3.397, -3.671, 2.016)
H18: at (-1.319, -5.764, 0.490)

0.3623 hartree higher:
C1: at (3.896, 2.123, -2.004)
C2: at (1.977, 1.567, -0.676)
C3: at (0.446, 3.809, 0.451)
C4: at (-1.443, 3.891, 1.932)
F5: at (-2.646, 1.349, 2.685)
C6: at (1.201, -1.382, 0.314)
C7: at (-1.049, -1.663, -0.804)
C8: at (-2.944, -4.436, -0.285)
O9: at (-2.093, -0.679, -2.770)
H10: at (4.571, 3.570, -2.355)
H11: at (5.023, 0.253, -2.456)
H12: at (0.866, 5.458, -0.013)
H13: at (-2.814, 5.139, 2.509)
H14: at (0.953, -1.380, 2.107)
H15: at (2.794, -2.482, -0.471)
H16: at (-4.276, -4.748, -0.925)
H17: at (-3.362, -3.716, 2.200)
H18: at (-1.506, -5.836, 0.419)